Calculated forces (±0.00018 hartree/bohr), one bond to hydrogen stretched or pressed. Atoms in the order of the SMILES, hydrogens last

| molecule | bond | relaxed length (bohr) | length (bohr) | force on H, away from its neighbour (hartree/bohr) | energy above the relaxed shape (hartree) |
| --- | --- | --- | --- | --- | --- |
| C=C(C)CBS | C4–H13 | 2.073 | 1.824 | 0.1192 | 0.0130 |
| COC(=O)[C@H](F)Cc1ccc(C(F)(F)F)cc1 | C7–H23 | 2.058 | 1.893 | 0.0727 | 0.0055 |
| c1c([C@H]2CO2)noc1[C@@H]1CO1 | C3–H13 | 2.045 | 2.455 | -0.0798 | 0.0201 |
| CC(=O)N[C@H]1COC(=O)[C@@H]1C(F)F | C10–H21 | 2.062 | 2.680 | -0.0881 | 0.0367 |